**Computed heats of reaction (isolated molecules, 298.15 K, ±0.6 kcal/mol)**

{"reaction": "CC#CCC(O)C(O)Cl = CC#CCC(=O)C(O)Cl + hydrogen, [H][H]", "type": "loss of hydrogen from the alcohol", "heat_of_reaction_kcal_per_mol": 19.0}